A distorted molecule: calculated positions (Å) and forces (eV/Å, ±0.009); atoms in the order of the SMILES, hydrogens last

# CC(=O)NC/C(=N\O)C(C)(C)C

Energy above the relaxed shape: 0.57 eV

atom x y z Fx Fy Fz
C1 2.87 0.17 -2.64 0.01 0.02 0.00
C2 2.26 0.51 -1.30 -0.01 -0.03 0.00
O3 2.21 1.66 -0.89 0.01 0.02 0.01
N4 1.79 -0.55 -0.59 0.01 0.01 -0.01
C5 1.13 -0.38 0.68 -0.01 -0.03 0.01
C6 -0.34 -0.76 0.61 -0.06 0.00 -0.09
N7 -0.71 -1.96 0.39 -0.01 0.00 -0.01
O8 0.40 -2.82 0.23 0.03 -0.02 0.00
C9 -1.41 0.30 0.78 1.02 0.54 0.38
C10 -1.21 1.36 -0.31 -0.04 -0.06 -0.09
C11 -2.80 -0.29 0.66 0.08 0.23 0.41
C12 -1.13 1.00 2.17 -8.75 -3.96 -0.58
H13 2.30 0.68 -3.41 0.00 0.00 0.00
H14 2.89 -0.89 -2.84 0.00 -0.01 0.00
H15 3.89 0.57 -2.67 0.00 0.00 0.00
H16 1.81 -1.47 -0.99 0.00 0.00 0.00
H17 1.61 -1.01 1.43 -0.01 0.01 -0.01
H18 1.25 0.66 0.96 0.01 0.00 -0.01
H19 -0.02 -3.67 0.12 0.00 -0.01 0.00
H20 -1.95 2.16 -0.18 0.01 0.00 0.00
H21 -0.22 1.81 -0.28 0.00 0.00 -0.02
H22 -1.36 0.93 -1.30 0.00 0.02 -0.04
H23 -2.98 -1.05 1.42 -0.02 -0.02 0.01
H24 -2.95 -0.76 -0.31 0.08 0.04 0.02
H25 -3.54 0.50 0.78 -0.02 -0.01 0.00
H26 -2.00 1.72 2.28 1.34 -0.40 -0.02
H27 -1.39 0.21 2.95 0.81 1.02 -0.64
H28 -0.27 1.42 2.28 5.53 2.64 0.66